# Computed electron affinities of radicals (isolated molecules, 298.15 K, from a machine-learned potential, ±1.9 kJ/mol)

radical,anion,electron affinity (kJ/mol)
[CH2]S(=O)(=O)C(=O)C=O,[CH2-]S(=O)(=O)C(=O)C=O,300.3